# Calculated electron affinities of radicals (isolated molecules, 298.15 K, ±0.02 eV)

| radical | anion | electron affinity (eV) |
| --- | --- | --- |
| C#C[CH]C(=O)OCN(C)C | C#C[CH-]C(=O)OCN(C)C | 2.076 |
| [C]#CCC(=O)OCN(C)C | [C-]#CCC(=O)OCN(C)C | 3.311 |